Computed geometry (isolated molecules, Å, at the energy minimum)

37
C11H21ClN2OS
C 2.054 -0.806 -0.525
C -0.256 -0.281 0.131
H 2.382 -0.246 0.352
H -0.022 3.341 -2.091
H -0.964 -2.962 0.886
Cl 0.428 -0.618 4.153
H 0.716 -1.873 2.200
C -1.836 1.555 -0.217
H 2.771 -2.697 0.198
C 0.282 3.314 -1.038
H 2.187 -0.166 -1.405
C -0.656 0.598 -2.213
H 1.403 1.639 -0.943
H 0.216 0.043 -2.556
H 2.521 -2.632 -1.549
N -1.314 -1.715 2.504
H -2.338 2.153 -0.975
H -1.988 -1.019 2.809
C 0.094 0.101 1.576
H -1.538 -0.018 -2.379
H -0.606 0.854 1.937
H -0.764 1.494 -2.823
C -0.509 0.987 -0.740
C -1.654 -2.162 1.161
H 1.186 3.911 -0.934
H -0.496 3.795 -0.449
N 0.551 1.978 -0.517
C -0.005 -1.109 2.487
H 1.081 0.551 1.625
C -1.566 -1.081 0.084
H -1.623 -1.566 -0.891
O 0.695 -1.197 -0.408
H -1.666 2.174 0.662
C 2.868 -2.068 -0.686
H 3.920 -1.826 -0.828
H -2.657 -2.588 1.179
S -2.899 0.144 0.222
SMILES: CCO[C@]12C[C@@H](Cl)NC[C@H]1SC[C@@]2(C)NC

38
C12H21NO4
O -1.543 -1.198 -1.829
H 0.110 2.304 2.189
C 0.378 -0.034 0.113
C 0.157 2.349 1.100
C -0.411 1.389 -1.950
O -1.128 4.109 1.402
H 2.887 2.327 0.333
H 1.596 0.617 -1.540
O 1.227 -1.141 0.219
C 2.440 1.434 0.770
H -1.492 0.427 1.120
H 1.744 -0.742 2.177
C -1.837 1.108 -1.473
C -1.950 -0.260 -0.830
H 2.149 -3.492 0.898
H 3.411 -2.280 1.135
H -2.985 -0.464 -0.547
H -1.516 4.777 0.832
H 0.489 -1.967 1.973
H -3.344 -2.993 -1.742
H -0.815 -2.684 -0.596
H -1.172 -1.275 0.916
H 2.980 0.561 0.409
C 2.474 -2.668 1.530
N -0.447 3.287 0.486
C -1.499 -2.534 -1.429
C 1.425 -1.583 1.555
H -2.153 1.854 -0.743
H -0.288 2.456 -2.132
C 0.977 1.347 0.389
H 2.564 1.494 1.853
H -2.518 1.168 -2.322
H -0.270 0.875 -2.900
C -1.082 -0.308 0.424
H 2.649 -3.049 2.535
H -1.139 -3.076 -2.303
O -2.743 -3.022 -0.994
C 0.681 0.886 -1.026
SMILES: CCO[C@]12C[C@H](OCO)CC[C@H]1[C@@]2(C)/C=N/O

38
C12H21NO4
O 2.633 -1.362 -0.796
C -0.358 0.332 0.188
H 0.514 -2.421 -0.033
H -1.246 4.061 -0.862
H 1.684 -2.593 1.263
C 0.977 -1.902 0.804
C -2.427 -1.244 -2.369
H 3.527 0.428 -1.309
C -1.694 -0.113 -1.691
H -0.365 2.647 2.581
N -0.784 3.500 0.846
O 4.730 -0.607 -0.103
C -0.129 -1.481 1.831
H 2.490 -0.370 0.989
H -2.961 -0.099 0.896
O -1.298 3.207 -0.428
H 1.492 1.410 -0.092
O -1.105 -0.636 -0.507
C -0.755 2.460 1.587
C 1.026 0.469 -0.384
H 0.156 -1.742 2.849
C 1.824 -0.747 0.208
H 4.160 -1.078 -2.035
H -2.371 0.707 -1.436
H -0.919 0.294 -2.346
C 3.768 -0.621 -1.127
C -0.229 0.013 1.649
H -1.736 -2.048 -2.618
H -1.059 -1.994 1.598
H -3.068 1.048 2.235
H -3.181 1.633 0.572
C -1.197 1.092 1.206
C -2.696 0.904 1.220
H 5.010 -1.514 0.039
H 1.027 0.410 -1.474
H -3.199 -1.644 -1.713
H 0.661 0.494 2.047
H -2.899 -0.894 -3.286
SMILES: CCO[C@]12C[C@H](OCO)CC[C@@H]1[C@@]2(C)/C=N\O

51
C20H28O3
C -0.160 1.834 -1.831
O -2.830 1.954 -3.857
H -0.650 0.582 -5.654
C -1.580 -0.286 -0.504
H -1.109 2.355 -1.911
C 0.247 1.599 -0.409
C 1.394 -1.020 -3.403
C -0.121 0.647 -2.730
H 1.946 -2.519 4.077
H 2.038 1.556 5.312
C -2.113 1.022 -4.151
C -0.631 0.512 1.623
H 1.678 1.827 -3.121
H 0.485 2.520 0.124
H 1.990 -0.297 -3.970
C 1.687 -1.852 4.898
O 0.757 -0.368 -2.317
H 3.007 -1.700 -2.162
H 2.777 -2.644 -3.641
H -2.298 -0.734 0.184
H -2.044 1.546 -6.224
H 0.000 -3.195 5.368
C -0.975 0.925 0.260
H 2.422 -1.968 5.694
C 0.601 1.915 -3.130
C 0.053 -0.263 4.072
C 0.264 -2.141 5.363
H -0.798 -1.027 -0.665
H -2.209 -0.193 -5.896
H 1.110 0.938 -0.353
C -0.060 0.826 5.176
C -0.334 0.132 2.730
H -0.747 0.538 5.969
C 1.577 -0.419 4.401
C -1.497 0.113 -3.102
C 2.263 -2.117 -2.838
C 1.445 0.664 5.498
O -0.571 -1.496 4.409
H 2.258 -0.182 3.589
H 1.663 0.306 6.504
H 0.195 2.578 -3.881
H -1.364 -0.872 -3.556
C -2.340 0.011 -1.816
H -3.088 -0.771 -1.958
H -2.896 0.944 -1.707
H 1.658 -2.832 -2.284
H -0.343 1.802 4.791
H -1.764 1.683 0.329
H 0.645 -1.437 -4.086
H 0.089 -1.730 6.364
C -1.728 0.733 -5.578
SMILES: CCO[C@]12C[C@@H]1C[C@H](C#C[C@]13CC[C@H]1CCO3)CC[C@H]2C(C)=O